**Computed acidities (isolated molecules, 298.15 K, machine-learned potential, ±2 kJ/mol)**

C=C(C)C[N+](=O)[O-]

| ion formed | atom | deprotonation enthalpy (kJ/mol) |
| --- | --- | --- |
| C=C(C)[CH-][N+](=O)[O-] | C | 1447 |

O=C(C=CC[N+](=O)[O-])CC1CC1

| ion formed | atom | deprotonation enthalpy (kJ/mol) |
| --- | --- | --- |
| O=C(C=C[CH-][N+](=O)[O-])CC1CC1 | C | 1362 |
| O=C(C=CC[N+](=O)[O-])[CH-]C1CC1 | C | 1452 |

C#Cc1nc(C=O)cs1

| ion formed | atom | deprotonation enthalpy (kJ/mol) |
| --- | --- | --- |
| [C-]#Cc1nc(C=O)cs1 | C | 1488 |